Calculated bond lengths and angles (gas phase, atoms numbered as in the SMILES, hydrogens last)

**O=C(F)CC(=O)[N+](=O)[O-]**

bond: length (Å)
O1=C2: 1.181
C2-F3: 1.337
C2-C4: 1.502
C4-C5: 1.501
C5=O6: 1.179
C5-N7: 1.550
N7=O8: 1.224
N7-O9: 1.208

angle: value (degrees)
O1-C2-F3: 122.0
O1-C2-C4: 127.4
F3-C2-C4: 110.5
C2-C4-C5: 110.5
C4-C5-O6: 128.6
C4-C5-N7: 113.1
O6-C5-N7: 118.3
C5-N7-O8: 115.5
C5-N7-O9: 116.9
O8-N7-O9: 127.5

**NCc1coc(Br)n1**

bond: length (Å)
N1-C2: 1.459
C2-C3: 1.493
C3:C4: 1.350
C4:O5: 1.376
O5:C6: 1.345
C6-Br7: 1.849
C6:N8: 1.284
N8:C3: 1.400

angle: value (degrees)
N1-C2-C3: 114.6
C2-C3-C4: 130.7
C2-C3-N8: 120.7
C4-C3-N8: 108.5
C3-C4-O5: 108.5
C4-O5-C6: 103.2
O5-C6-Br7: 116.6
O5-C6-N8: 116.1
Br7-C6-N8: 127.3
C6-N8-C3: 103.7

**CS(=O)(=O)c1ccc([N+](=O)[O-])nc1**

bond: length (Å)
C1-S2: 1.765
S2=O3: 1.431
S2=O4: 1.430
S2-C5: 1.770
C5:C6: 1.389
C6:C7: 1.388
C7:C8: 1.386
C8-N9: 1.492
N9=O10: 1.212
N9-O11: 1.225
C8:N12: 1.315
N12:C13: 1.333
C13:C5: 1.392

angle: value (degrees)
C1-S2-O3: 108.1
C1-S2-O4: 108.1
C1-S2-C5: 103.4
O3-S2-O4: 121.3
O3-S2-C5: 107.1
O4-S2-C5: 107.5
S2-C5-C6: 120.0
S2-C5-C13: 120.0
C6-C5-C13: 120.0
C5-C6-C7: 118.2
C6-C7-C8: 116.5
C7-C8-N9: 118.1
C7-C8-N12: 126.7
N9-C8-N12: 115.2